# Geometry, computed (isolated molecules, Å, at the energy minimum)

12
C3H2N4O3
C -0.712 0.937 -0.031
O -0.070 -1.591 0.826
H -2.686 0.177 0.284
N 3.607 -0.168 -1.194
H -1.060 1.925 -0.301
C 0.773 0.768 0.007
O 1.450 1.210 0.897
N -1.254 -1.327 0.680
C -1.620 0.025 0.287
N 1.254 0.145 -1.163
O -2.183 -2.106 0.838
N 2.502 0.006 -1.130

Structure: [N-]=[N+]=NC(=O)/C=C\[N+](=O)[O-]